**Calculated isomers (isolated molecules, 298.15 K, ±0.2 kcal/mol)**

C7H11F3O2S

| isomer | enthalpy above the lowest of these (kcal/mol) |
| --- | --- |
| C[S@](=O)[C@H]1CC[C@@H](OC(F)(F)F)C1 | 2.1 |
| C[S@](=O)[C@H]1CC[C@H](OC(F)(F)F)C1 | 0.7 |
| C[S@](=O)[C@@H]1CC[C@H](OC(F)(F)F)C1 | 1.7 |
| C[S@](=O)[C@@H]1CC[C@@H](OC(F)(F)F)C1 | 0.0 |

C11H18O2

| isomer | enthalpy above the lowest of these (kcal/mol) |
| --- | --- |
| O[C@]1(/C=C\C2CCC2)CCCCO1 | 2.7 |
| O[C@]1(/C=C/C2CCC2)CCCCO1 | 0.0 |

C6H5N3

| isomer | enthalpy above the lowest of these (kcal/mol) |
| --- | --- |
| 2-diazomethylpyridine, [N-]=[N+]=Cc1ccccn1 | 31.2 |
| N#CCCC(C#N)C#N | 18.1 |
| N#CCc1ccncn1 | 3.7 |
| C=Cc1cc(C#N)n[nH]1 | 24.5 |
| [N-]=[N+]=Cc1ccncc1 | 33.3 |
| phenyl azide, [N-]=[N+]=Nc1ccccc1 | 32.7 |
| N#Cc1cncc(N)c1 | 1.4 |
| N#Cc1ccncc1N | 0.0 |
| C=Cc1cc(C#N)[nH]n1 | 24.8 |
| C#Cc1ccnc(N)n1 | 26.6 |
| N#CCC(C#N)CC#N | 14.7 |
| N#CCc1ncccn1 | 4.6 |

C11H12O2

| isomer | enthalpy above the lowest of these (kcal/mol) |
| --- | --- |
| Cc1ccc([C@H](O)/C=C\C=O)cc1 | 2.6 |
| Cc1ccc([C@H](O)/C=C/C=O)cc1 | 0.0 |

C14H19NO

| isomer | enthalpy above the lowest of these (kcal/mol) |
| --- | --- |
| C=C[C@H](CCO)N/C=C\Cc1ccccc1 | 0.0 |
| C=C[C@H](CCO)N/C=C/Cc1ccccc1 | 0.3 |

C14H22N2S

| isomer | enthalpy above the lowest of these (kcal/mol) |
| --- | --- |
| CC(C)c1cncn1CS[C@]12CCC[C@@H]1CC2 | 22.5 |
| CC(C)c1cncn1CS[C@]12CCC[C@H]1CC2 | 0.0 |